Tautomers (computed, isolated molecules, 298.15 K, from a machine-learned potential, ±1.7 kJ/mol):

{"tautomer_a": "Cc1c[nH]c(B(O)O)n1", "tautomer_b": "Cc1cnc(B(O)O)[nH]1", "delta_h_a_to_b_kj_per_mol": 2, "delta_g_a_to_b_kj_per_mol": 2, "b_at_equilibrium": 33}